Bond dissociation enthalpies (computed, isolated molecules, 298.15 K, ±0.5 kcal/mol)

CC(=O)C1CCC(F)C1:

bond: radicals formed, bond dissociation enthalpy (kcal/mol)
- C-C: C[C]=O + FC1C[CH]CC1, 81.1
- C-C: [CH3] + O=[C]C1CCC(F)C1, 84.8
- C-H: CC(=O)[C]1CCC(F)C1 + [H], 87.8
- C-H: [CH2]C(=O)C1CCC(F)C1 + [H], 96.4
- C-H: CC(=O)C1[CH]CC(F)C1 + [H], 97.6
- C-H: CC(=O)C1C[CH]C(F)C1 + [H], 99.1
- C-H: CC(=O)C1[CH]C(F)CC1 + [H], 99.2
- C-H: CC(=O)C1CC[C](F)C1 + [H], 99.9
- C-F: CC(=O)C1C[CH]CC1 + [F], 113.9

CC(=O)C1CCC(N)C1:

- C-C: C[C]=O + NC1C[CH]CC1, 81.2
- C-C: [CH3] + NC1CCC([C]=O)C1, 84.1
- C-N: CC(=O)C1C[CH]CC1 + [NH2], 85.0
- C-H: CC(=O)[C]1CCC(N)C1 + [H], 86.7
- C-H: CC(=O)C1CC[C](N)C1 + [H], 91.3
- C-H: CC(=O)C1[CH]CC(N)C1 + [H], 96.4
- C-H: [CH2]C(=O)C1CCC(N)C1 + [H], 96.4
- C-H: CC(=O)C1[CH]C(N)CC1 + [H], 98.5
- C-H: CC(=O)C1C[CH]C(N)C1 + [H], 98.6
- N-H: CC(=O)C1CCC([NH])C1 + [H], 100.5

CC(C)C1CCC(F)C1:

- C-C: C[CH]C + FC1C[CH]CC1, 84.7
- C-C: [CH3] + C[CH]C1CCC(F)C1, 88.7
- C-H: CC(C)[C]1CCC(F)C1 + [H], 95.7
- C-H: CC(C)C1[CH]CC(F)C1 + [H], 97.2
- C-H: C[C](C)C1CCC(F)C1 + [H], 97.3
- C-H: CC(C)C1C[CH]C(F)C1 + [H], 97.4
- C-H: CC(C)C1[CH]C(F)CC1 + [H], 97.9
- C-H: CC(C)C1CC[C](F)C1 + [H], 98.5
- C-H: [CH2]C(C)C1CCC(F)C1 + [H], 101.8
- C-F: CC(C)C1C[CH]CC1 + [F], 112.9